Computed conformers (gas phase, atoms numbered as in the SMILES, hydrogens last, from a machine-learned potential, ±0.4 kJ/mol)

NCOB(O)COc1nnn[nH]1

conformer: shape, energy above the lowest (kJ/mol)
1: H13-N1-C2-O3 57°; N1-C2-O3-B4 153°; C2-O3-B4-O5 2°; O3-B4-O5-H17 -175°; O3-B4-C6-O7 -127°; hydrogen bond O5-H···N9 1.89 Å, 0.00
2: H13-N1-C2-O3 58°; N1-C2-O3-B4 147°; C2-O3-B4-O5 0°; O3-B4-O5-H17 -179°; O3-B4-C6-O7 178°, 8.54
3: H13-N1-C2-O3 166°; N1-C2-O3-B4 -53°; C2-O3-B4-O5 19°; O3-B4-O5-H17 5°; O3-B4-C6-O7 153°; hydrogen bond O5-H···N1 1.96 Å, 11.77
4: H13-N1-C2-O3 -60°; N1-C2-O3-B4 -173°; C2-O3-B4-O5 -5°; O3-B4-O5-H17 7°; O3-B4-C6-O7 -155°, 17.44
5: H13-N1-C2-O3 169°; N1-C2-O3-B4 -52°; C2-O3-B4-O5 12°; O3-B4-O5-H17 12°; O3-B4-C6-O7 3°; hydrogen bond O5-H···N1 1.97 Å, 18.71

NCOB(O)c1c(/C(Br)=N/O)cc(N)nc1[N+](=O)[O-]

1: H20-N1-C2-O3 -59°; N1-C2-O3-B4 -126°; C2-O3-B4-O5 -178°; O3-B4-O5-H24 6°; O3-B4-C6-C7 72°, 0.00
2: H20-N1-C2-O3 61°; N1-C2-O3-B4 112°; C2-O3-B4-O5 -179°; O3-B4-O5-H24 -5°; O3-B4-C6-C7 -99°, 1.14
3: H20-N1-C2-O3 174°; N1-C2-O3-B4 -51°; C2-O3-B4-O5 8°; O3-B4-O5-H24 16°; O3-B4-C6-C7 65°; hydrogen bond O5-H···N1 1.96 Å, 8.80
4: H20-N1-C2-O3 -73°; N1-C2-O3-B4 -57°; C2-O3-B4-O5 23°; O3-B4-O5-H24 3°; O3-B4-C6-C7 -70°; hydrogen bond O5-H···N1 1.97 Å, 15.56
5: H20-N1-C2-O3 -61°; N1-C2-O3-B4 -117°; C2-O3-B4-O5 178°; O3-B4-O5-H24 -177°; O3-B4-C6-C7 -100°, 19.79